Reaction thermochemistry (calculated, isolated molecules, 298.15 K, ±3 kJ/mol)

reaction	reaction enthalpy (kJ/mol)	ΔG (kJ/mol)
CCc1cc(OC)nc(NC(C)=O)n1 + C → CC + COc1cc(C)nc(NC(C)=O)n1	12	7
CCc1cc(OC)nc(NC(C)=O)n1 + ClCl → CCc1cc(OCCl)nc(NC(C)=O)n1 + Cl	-121	-117
CCc1cc(OC)nc(NC(C)=O)n1 + O → CC(=O)O + CCc1cc(OC)nc(N)n1	-8	-16
CCc1cc(OC)nc(NC(C)=O)n1 + ClCl → CCc1nc(NC(C)=O)nc(OC)c1Cl + Cl	-108	-105
CCc1cc(OC)nc(NC(C)=O)n1 + O[N+](=O)[O-] → CCc1nc(NC(C)=O)nc(OC)c1[N+](=O)[O-] + O	-93	-86
CCc1cc(OC)nc(NC(C)=O)n1 + ClCl → COc1cc(C(C)Cl)nc(NC(C)=O)n1 + Cl	-121	-117
CCc1cc(S)nc(C(N)=O)n1 + ClCl → NC(=O)c1nc(S)cc(CCCl)n1 + Cl	-118	-114
CCc1cc(S)nc(C(N)=O)n1 + O[N+](=O)[O-] → CCc1nc(C(N)=O)nc(S)c1[N+](=O)[O-] + O	-94	-85
CCc1cc(S)nc(C(N)=O)n1 + O → CCc1cc(S)nc(C(=O)O)n1 + N	15	16
CCc1cc(S)nc(C(N)=O)n1 + ClCl → CC(Cl)c1cc(S)nc(C(N)=O)n1 + Cl	-120	-116
CCc1cc(S)nc(C(N)=O)n1 + C → CCc1cc(S)nc(C)n1 + NC=O	20	7
CCc1cc(S)nc(C(N)=O)n1 + ClCl → CCc1nc(C(N)=O)nc(S)c1Cl + Cl	-116	-113
CCc1cc(SC)nc(CN)n1 + C → CCc1cc(SC)nc(C)n1 + CN	18	9
CCc1cc(SC)nc(CN)n1 + O[N+](=O)[O-] → CCc1nc(CN)nc(SC)c1[N+](=O)[O-] + O	-98	-89
CCc1cc(SC)nc(CN)n1 + ClCl → CSc1cc(CCCl)nc(CN)n1 + Cl	-119	-115
CCc1cc(SC)nc(CN)n1 + OO → CCc1cc(S(C)=O)nc(CN)n1 + O	-197	-190
CCc1cc(SC)nc(CN)n1 + ClCl → CCc1nc(CN)nc(SC)c1Cl + Cl	-117	-113
CCc1cc(SC)nc(CN)n1 + ClCl → CCc1cc(SC)nc(C(N)Cl)n1 + Cl	-143	-138